Bonds broken and formed (calculated, gas phase, 298.15 K, bond dissociation enthalpies in kJ/mol, from a machine-learned potential, ±2 kJ/mol):

C#Cc1cccc(NCN(C)C)c1 + hydrogen chloride, Cl -> C#Cc1cccc(NCCl)c1 + dimethylamine, CNC; broken C-N in C#Cc1cccc(NCN(C)C)c1 308.0, Cl-H in hydrogen chloride, Cl 431.1; formed C-Cl in C#Cc1cccc(NCCl)c1 328.2, N-H in dimethylamine, CNC 392.6; ΔH 739.1 - 720.8 = 18.3 kJ/mol